Distorted molecules: computed positions (Å) and forces (eV/Å, ±0.009); atoms in the order of the SMILES, hydrogens last

C=CCC(OC)(OC)C1CC1

Energy above the relaxed shape: 5.191 eV

C1: at (-2.386, -2.195, 0.906); force (1.031, 3.842, -4.812)
C2: at (-1.967, -1.108, 0.143); force (0.085, -1.943, 6.244)
C3: at (-1.382, 0.192, 0.611); force (4.333, -8.165, 6.010)
C4: at (-0.011, 0.523, 0.131); force (-0.245, -3.409, 3.594)
O5: at (0.165, 1.821, 0.758); force (1.856, -2.498, -2.570)
C6: at (1.471, 2.209, 0.397); force (1.883, 4.009, 7.102)
O7: at (0.035, 0.387, -1.228); force (0.183, 1.230, 0.434)
C8: at (-0.884, 1.273, -1.774); force (0.751, 1.671, -4.543)
C9: at (1.028, -0.694, 0.689); force (-4.185, 10.630, 5.418)
C10: at (2.252, -0.759, -0.036); force (6.048, 0.980, -1.035)
C11: at (1.274, -1.758, -0.057); force (-3.573, -10.261, -4.451)
H12: at (-2.892, -2.958, 0.418); force (-0.547, -1.469, -0.773)
H13: at (-2.328, -2.203, 1.891); force (0.205, 0.049, 4.317)
H14: at (-1.963, -1.242, -0.814); force (-0.421, -0.691, -5.806)
H15: at (-2.039, 0.803, 0.403); force (-6.082, 6.857, -1.960)
H16: at (-1.409, 0.039, 1.817); force (0.391, 0.912, -2.653)
H17: at (2.399, 1.727, 1.006); force (-2.477, 0.470, -1.152)
H18: at (1.445, 3.324, 0.899); force (0.625, -2.279, -1.781)
H19: at (1.775, 2.226, -0.570); force (0.067, -0.028, -3.136)
H20: at (-0.830, 2.315, -1.393); force (0.047, -0.835, 0.066)
H21: at (-1.919, 0.981, -1.916); force (-0.190, -0.591, 0.878)
H22: at (-0.522, 1.297, -2.864); force (-0.609, 0.471, 1.297)
H23: at (1.091, -0.552, 1.853); force (-0.274, -0.877, -2.358)
H24: at (3.137, -1.026, 0.598); force (-0.622, 0.571, -0.899)
H25: at (2.501, -0.240, -0.997); force (-0.562, -0.241, 1.310)
H26: at (1.347, -2.692, 0.603); force (0.341, 0.988, -1.587)
H27: at (0.596, -1.967, -1.072); force (1.942, 0.610, 2.844)

Bond to hydrogen, length, relaxed length, force on H away from its neighbour:
C1–H12 1.037 1.081 1.711
C1–H13 0.987 1.082 4.321
C2–H14 0.966 1.085 5.844
C3–H15 0.921 1.091 9.330
C3–H16 1.216 1.090 -2.755
C6–H17 1.210 1.090 -2.666
C6–H18 1.223 1.086 -2.822
C6–H19 1.014 1.091 3.011
C8–H20 1.111 1.091 -0.758
C8–H21 1.085 1.092 0.225
C8–H22 1.149 1.086 -1.413
C9–H23 1.174 1.083 -2.458
C10–H24 1.121 1.080 -1.136
C10–H25 1.120 1.078 -1.360
C11–H26 1.146 1.079 -1.698
C11–H27 1.238 1.078 -3.497

O=C(CCCO)O/N=C/c1ccncc1

Energy above the relaxed shape: 5.478 eV

O1: at (-0.202, -1.997, 0.354); force (5.047, 1.343, 0.443)
C2: at (0.953, -1.458, 0.403); force (-9.927, 1.952, -2.227)
C3: at (2.143, -1.963, 0.852); force (5.824, -0.159, 1.064)
C4: at (2.085, -3.338, 1.523); force (3.957, 4.929, 5.490)
C5: at (1.686, -3.210, 3.148); force (-4.087, 2.055, -6.962)
O6: at (0.497, -2.374, 3.243); force (-1.021, -2.112, -2.350)
O7: at (0.988, -0.047, -0.078); force (2.213, -2.803, 1.286)
N8: at (-0.172, 0.345, -0.632); force (-1.622, -1.356, 0.083)
C9: at (-0.092, 1.566, -0.939); force (4.548, -1.260, 1.580)
C10: at (-1.136, 2.248, -1.439); force (-6.859, 1.558, -1.370)
C11: at (-2.577, 1.828, -1.555); force (7.004, -5.012, 2.717)
C12: at (-3.420, 2.673, -2.057); force (-7.601, -3.897, -2.343)
N13: at (-3.282, 3.859, -2.574); force (-3.572, 0.196, -0.781)
C14: at (-2.133, 4.273, -2.378); force (3.451, 5.220, 0.169)
C15: at (-1.135, 3.527, -1.783); force (6.717, 5.380, -0.930)
H16: at (2.683, -1.234, 1.515); force (-0.868, -0.341, -0.290)
H17: at (2.860, -1.865, -0.032); force (-0.806, -0.699, 0.728)
H18: at (3.060, -3.774, 1.643); force (0.498, -0.302, -0.761)
H19: at (1.467, -3.855, 1.021); force (-4.401, -4.327, -3.166)
H20: at (2.452, -2.768, 3.575); force (3.400, 1.882, 2.545)
H21: at (1.482, -4.171, 3.320); force (-0.569, -3.618, 1.786)
H22: at (-0.114, -2.763, 2.460); force (1.851, 1.616, 2.773)
H23: at (0.913, 1.984, -0.740); force (-0.740, 0.605, -0.323)
H24: at (-2.546, 0.699, -1.244); force (-1.635, 2.218, -0.729)
H25: at (-4.446, 2.144, -2.330); force (1.705, 1.371, 0.927)
H26: at (-1.997, 5.397, -2.616); force (0.454, -2.008, 0.217)
H27: at (-0.041, 4.241, -1.810); force (-2.962, -2.429, 0.424)

Bond to hydrogen, length, relaxed length, force on H away from its neighbour:
C3–H16 1.124 1.092 -0.809
C3–H17 1.142 1.092 -1.129
C4–H18 1.075 1.091 0.489
C4–H19 0.949 1.092 6.896
C5–H20 0.982 1.090 4.606
C5–H21 0.997 1.094 3.911
O6–H22 1.067 0.961 -3.685
C9–H23 1.107 1.086 -0.502
C11–H24 1.171 1.081 -2.374
C12–H25 1.186 1.082 -2.300
C14–H26 1.157 1.082 -1.942
C15–H27 1.307 1.082 -3.816

Clc1ccc(-c2ccon2)cc1

Energy above the relaxed shape: 0.446 eV

Cl1: at (3.004, -2.078, -2.761); force (-0.288, 0.116, 0.110)
C2: at (1.771, -1.325, -1.771); force (5.256, 0.560, 2.413)
C3: at (0.530, -1.307, -2.140); force (-4.958, 0.585, -0.441)
C4: at (-0.463, -0.683, -1.308); force (0.948, -0.477, -1.016)
C5: at (-0.060, -0.084, -0.137); force (-0.840, 0.133, 0.294)
C6: at (-1.077, 0.580, 0.699); force (0.948, 0.436, 1.636)
C7: at (-0.885, 1.250, 1.991); force (-0.538, -0.485, -1.735)
C8: at (-2.119, 1.685, 2.301); force (0.468, -0.833, -0.971)
O9: at (-3.012, 1.295, 1.378); force (0.306, -0.132, -0.475)
N10: at (-2.321, 0.603, 0.360); force (-1.230, 0.159, -0.029)
C11: at (1.287, -0.117, 0.261); force (-0.239, -0.465, -1.375)
C12: at (2.232, -0.704, -0.540); force (-1.467, -0.795, -1.506)
H13: at (0.210, -1.734, -3.069); force (-0.023, -0.225, -0.280)
H14: at (-1.500, -0.655, -1.641); force (0.324, 0.004, 0.222)
H15: at (0.032, 1.417, 2.469); force (0.788, 0.188, 0.656)
H16: at (-2.495, 2.259, 3.085); force (-0.520, 0.652, 1.049)
H17: at (1.598, 0.343, 1.140); force (0.347, 0.702, 1.398)
H18: at (3.256, -0.707, -0.267); force (0.716, -0.121, 0.051)

Bond to hydrogen, length, relaxed length, force on H away from its neighbour:
C3–H13 1.071 1.079 0.339
C4–H14 1.090 1.080 -0.376
C7–H15 1.048 1.073 1.019
C8–H16 1.042 1.074 1.336
C11–H17 1.040 1.080 1.596
C12–H18 1.060 1.081 0.705

O=[N+]([O-])/C=C\[C@H]1C[C@H]1c1ccco1

Energy above the relaxed shape: 0.541 eV

O1: at (2.856, 2.243, 1.272); force (-0.023, -0.410, 0.125)
N2: at (3.385, 1.277, 0.728); force (2.096, 1.010, -0.103)
O3: at (4.623, 1.064, 0.744); force (-1.368, 0.083, 0.258)
C4: at (2.645, 0.406, -0.091); force (-2.548, -0.596, -0.770)
C5: at (1.281, 0.474, -0.282); force (1.987, 0.417, 1.217)
C6: at (0.279, 1.386, 0.323); force (0.596, -2.194, -1.989)
C7: at (-0.851, 1.761, -0.629); force (-0.358, 2.261, 3.860)
C8: at (-1.103, 0.792, 0.502); force (-0.481, 1.763, 0.482)
C9: at (-1.448, -0.571, 0.226); force (-0.380, -0.764, -2.476)
C10: at (-1.925, -1.219, -0.911); force (-0.488, 3.030, -1.407)
C11: at (-2.039, -2.572, -0.624); force (0.446, -0.957, 1.325)
C12: at (-1.594, -2.689, 0.663); force (0.260, -0.194, 0.165)
O13: at (-1.211, -1.468, 1.171); force (-0.232, -1.615, 0.566)
H14: at (3.256, -0.334, -0.588); force (-0.058, 0.132, 0.174)
H15: at (0.915, -0.316, -0.903); force (-0.330, -0.247, -0.447)
H16: at (0.651, 2.040, 1.046); force (0.159, 1.040, 0.750)
H17: at (-1.179, 2.816, -0.468); force (0.033, -1.184, -0.405)
H18: at (-0.863, 1.398, -1.577); force (0.183, -0.914, -2.496)
H19: at (-1.597, 1.195, 1.390); force (0.071, -0.019, -0.319)
H20: at (-2.249, -0.713, -1.875); force (0.595, -0.686, 1.544)
H21: at (-2.366, -3.382, -1.244); force (-0.089, -0.036, -0.115)
H22: at (-1.435, -3.533, 1.308); force (-0.071, 0.080, 0.057)

Bond to hydrogen, length, relaxed length, force on H away from its neighbour:
C4–H14 1.081 1.076 -0.203
C5–H15 1.069 1.087 0.555
C6–H16 1.043 1.074 1.228
C7–H17 1.116 1.079 -1.187
C7–H18 1.015 1.079 2.655
C8–H19 1.093 1.082 -0.298
C10–H20 1.136 1.076 -1.786
C11–H21 1.071 1.075 0.121
C12–H22 1.074 1.073 -0.039

O=C(CF)C[C@H](O)[C@@H]1CO1

Energy above the relaxed shape: 0.238 eV

O1: at (0.955, -2.075, -0.046); force (1.486, -1.343, 0.992)
C2: at (0.104, -1.459, -0.596); force (-1.038, 2.214, -1.198)
C3: at (-1.333, -1.880, -0.434); force (0.158, -1.835, -1.452)
F4: at (-2.233, -1.148, -1.173); force (0.150, 0.125, 0.000)
C5: at (0.452, -0.181, -1.392); force (-0.704, -0.692, 0.622)
C6: at (0.892, 0.914, -0.415); force (-0.203, 1.661, -0.874)
O7: at (1.987, 0.564, 0.351); force (0.852, -1.081, 0.279)
C8: at (-0.255, 1.347, 0.482); force (-0.072, -0.221, -0.994)
C9: at (-0.055, 1.630, 1.878); force (-0.707, -0.514, 0.604)
O10: at (-0.649, 0.345, 1.426); force (0.113, 1.037, 0.230)
H11: at (-1.587, -1.840, 0.587); force (-0.322, 0.221, 1.213)
H12: at (-1.377, -2.961, -0.765); force (-0.085, 1.096, 0.261)
H13: at (1.280, -0.433, -2.048); force (-0.014, 0.075, -0.158)
H14: at (-0.437, 0.143, -1.936); force (0.311, 0.053, -0.149)
H15: at (1.184, 1.824, -1.050); force (-0.322, -1.111, 0.846)
H16: at (1.974, -0.405, 0.498); force (-0.023, 0.718, -0.107)
H17: at (-1.059, 1.846, -0.060); force (-0.082, -0.159, 0.210)
H18: at (0.918, 1.497, 2.310); force (0.240, 0.046, 0.005)
H19: at (-0.757, 2.274, 2.419); force (0.260, -0.290, -0.329)

Bond to hydrogen, length, relaxed length, force on H away from its neighbour:
C3–H11 1.053 1.088 1.262
C3–H12 1.131 1.090 -1.120
C5–H13 1.086 1.089 0.067
C5–H14 1.091 1.087 -0.163
C6–H15 1.147 1.091 -1.431
O7–H16 0.980 0.965 -0.726
C8–H17 1.090 1.087 -0.117
C9–H18 1.073 1.081 0.214
C9–H19 1.096 1.081 -0.500

CS(=O)(=O)c1ccc(C(F)F)cc1

Energy above the relaxed shape: 1.787 eV

C1: at (-2.969, 0.446, 1.378); force (3.032, 6.487, 1.477)
S2: at (-2.242, -0.960, 0.907); force (-0.241, -2.708, 1.155)
O3: at (-3.067, -1.396, -0.152); force (-0.819, -1.415, -1.443)
O4: at (-1.997, -1.753, 2.095); force (-0.240, 0.427, -0.894)
C5: at (-0.732, -0.572, 0.235); force (2.926, 1.473, -0.470)
C6: at (-0.639, -0.176, -1.159); force (2.648, -0.485, 2.952)
C7: at (0.642, 0.168, -1.642); force (-3.502, -0.187, -1.389)
C8: at (1.722, 0.194, -0.820); force (2.175, 1.022, -1.323)
C9: at (3.060, 0.551, -1.422); force (0.756, 0.156, -1.457)
F10: at (3.802, 1.199, -0.531); force (0.857, -0.249, 1.411)
F11: at (3.059, 1.456, -2.458); force (-1.244, -0.383, -0.316)
C12: at (1.728, -0.090, 0.490); force (-6.145, -2.038, 1.875)
C13: at (0.391, -0.535, 1.111); force (2.353, 1.661, -5.120)
H14: at (-3.005, 1.320, 0.628); force (-0.333, -1.909, 0.644)
H15: at (-2.241, 0.925, 2.155); force (-0.816, -0.774, -1.100)
H16: at (-3.801, 0.384, 1.987); force (-2.097, -0.835, 0.516)
H17: at (-1.524, -0.229, -1.694); force (-1.263, 0.055, -1.314)
H18: at (0.700, 0.441, -2.703); force (0.310, -0.094, 0.555)
H19: at (3.601, -0.316, -1.857); force (-0.229, 0.247, 0.686)
H20: at (2.574, -0.142, 1.053); force (2.110, 0.129, 1.460)
H21: at (0.348, -0.852, 2.085); force (-0.236, -0.582, 2.093)

Bond to hydrogen, length, relaxed length, force on H away from its neighbour:
C1–H14 1.152 1.087 -1.857
C1–H15 1.168 1.086 -1.558
C1–H16 1.033 1.089 2.043
C6–H17 1.035 1.081 1.756
C7–H18 1.097 1.081 -0.544
C9–H19 1.111 1.091 -0.573
C12–H20 1.018 1.081 2.556
C13–H21 1.025 1.081 2.178

Clc1ccc([SiH2]CC2CCC2)cc1

Energy above the relaxed shape: 7.835 eV

Cl1: at (2.201, -3.921, -2.809); force (0.233, 0.457, 0.520)
C2: at (1.871, -2.310, -2.185); force (-2.021, 0.878, -3.137)
C3: at (2.600, -1.749, -1.082); force (-9.365, -1.033, -8.266)
C4: at (2.242, -0.599, -0.722); force (-0.850, 9.171, 2.754)
C5: at (1.279, 0.323, -1.281); force (1.275, -1.327, 2.329)
Si6: at (0.711, 1.958, -0.652); force (1.696, 0.860, -0.856)
C7: at (-0.060, 1.831, 1.000); force (5.712, 5.243, 1.516)
C8: at (-1.223, 1.150, 1.113); force (-7.330, -6.010, 0.471)
C9: at (-1.864, 0.814, 2.461); force (-1.374, 2.780, 4.948)
C10: at (-2.163, -0.681, 2.077); force (-8.440, 8.057, -3.587)
C11: at (-1.284, -0.448, 1.036); force (5.056, -2.257, -5.303)
C12: at (0.555, -0.319, -2.153); force (-5.634, -0.938, -9.038)
C13: at (0.846, -1.533, -2.996); force (5.787, 1.500, 9.445)
H14: at (3.330, -2.119, -0.752); force (10.112, -5.913, 4.823)
H15: at (2.816, -0.052, 0.004); force (0.618, -0.440, 0.706)
H16: at (-0.153, 2.577, -1.673); force (-0.346, -0.235, 0.081)
H17: at (1.923, 2.901, -0.691); force (-0.607, -0.560, 0.433)
H18: at (0.687, 1.404, 1.776); force (-0.835, 0.732, -1.256)
H19: at (-0.102, 3.030, 1.285); force (-0.278, -2.691, -0.342)
H20: at (-2.124, 1.259, 0.462); force (0.926, 1.351, -0.085)
H21: at (-2.856, 1.541, 2.835); force (2.806, -1.997, -0.961)
H22: at (-1.051, 0.937, 3.372); force (-1.863, -0.476, -2.183)
H23: at (-3.336, -0.598, 1.573); force (2.686, -0.523, 1.739)
H24: at (-2.169, -1.310, 2.779); force (0.485, -5.345, 4.929)
H25: at (-1.476, -0.967, -0.010); force (0.573, 1.024, 1.960)
H26: at (-0.428, -0.931, 1.516); force (1.411, 0.422, -1.082)
H27: at (-0.400, 0.221, -2.779); force (2.345, -0.903, 2.160)
H28: at (0.155, -2.027, -3.497); force (-2.782, -1.829, -2.719)

Bond to hydrogen, length, relaxed length, force on H away from its neighbour:
C3–H14 0.882 1.080 12.648
C4–H15 1.075 1.084 0.583
Si6–H16 1.474 1.480 0.048
Si6–H17 1.536 1.480 -0.834
C7–H18 1.159 1.095 -1.649
C7–H19 1.233 1.095 -2.686
C8–H20 1.117 1.095 -0.566
C9–H21 1.285 1.088 -3.574
C9–H22 1.227 1.091 -2.902
C10–H23 1.279 1.089 -3.182
C10–H24 0.943 1.087 7.235
C11–H25 1.183 1.087 -2.275
C11–H26 1.094 1.092 0.443
C12–H27 1.263 1.083 -3.229
C13–H28 0.986 1.080 4.247